Vibrations of COC[C@H]1N[C@H]1N(C)C, C6H14N2O, computed (gas phase, harmonic)

Vibrational wavenumbers, cm⁻¹: 56, 79, 93, 164, 177, 234, 256, 260, 274, 337, 367, 421, 439, 550, 594, 821, 864, 920, 961, 992, 1035, 1046, 1049, 1073, 1128, 1142, 1171, 1178, 1184, 1214, 1230, 1239, 1254, 1266, 1293, 1339, 1377, 1430, 1439, 1467, 1480, 1496, 1499, 1503, 1504, 1509, 1512, 1522, 1525, 2940, 2944, 2988, 2995, 3028, 3049, 3064, 3078, 3082, 3130, 3135, 3138, 3156, 3531
Zero-point energy: 540 kJ/mol
Entropy at 298.15 K (vibrations below 60 cm^-1 counted as 60): 419.1 J/(mol K)
Rotational constants (GHz): 2.532, 1.051, 0.838